Interaction energies, calculated (isolated molecules, molecules kept rigid in the shapes that they have in contact, zero with the same shapes far apart, machine-learned potential, ±0.4 kJ/mol)

C=C[C@@H](O)CN and CC(=O)O, N···H:

distance (Å): energy (kJ/mol)
1.30: -16.0
1.50: -52.6
1.70: -60.4
1.90: -56.2
2.10: -47.7
2.40: -34.2
2.70: -23.2
3.20: -11.5
3.70: -5.8
4.70: -2.0
5.70: -1.0
7.70: -0.5

CCC#N and COC=O, C···O:

2.74: -10.3
2.94: -20.3
3.14: -22.5
3.34: -21.3
3.54: -18.9
3.84: -15.0
4.14: -11.7
4.64: -7.8
5.14: -5.4
6.14: -2.8
7.14: -1.7
9.14: -0.7